Distorted molecules: calculated positions (Å), relaxed positions (Å), forces (eV/Å, ±0.009) and work on the way back, half of force times distance (eV); atoms in the order of the SMILES, hydrogens last

CC(=O)Oc1cc(C(=O)O)on1

Positions:
C1 -0.001 2.822 2.413
C2 0.247 1.570 1.730
O3 0.971 0.662 2.067
O4 -0.516 1.515 0.501
C5 -0.433 0.460 -0.280
C6 0.272 -0.747 -0.239
C7 -0.137 -1.390 -1.353
C8 0.243 -2.751 -1.871
O9 1.039 -3.425 -1.343
O10 -0.305 -3.018 -3.042
O11 -0.993 -0.620 -2.063
N12 -1.199 0.558 -1.383
H13 0.260 3.660 1.764
H14 -1.012 2.884 2.658
H15 0.599 2.868 3.311
H16 0.936 -1.144 0.520
H17 -0.033 -3.849 -3.296

Relaxed positions:
C1 0.005 2.835 2.405
C2 0.257 1.545 1.693
O3 0.985 0.664 2.039
O4 -0.493 1.513 0.544
C5 -0.440 0.443 -0.290
C6 0.278 -0.779 -0.225
C7 -0.121 -1.399 -1.365
C8 0.263 -2.719 -1.896
O9 1.029 -3.450 -1.328
O10 -0.334 -2.995 -3.061
O11 -0.989 -0.639 -2.053
N12 -1.191 0.538 -1.360
H13 0.273 3.666 1.755
H14 -1.054 2.923 2.633
H15 0.593 2.862 3.314
H16 0.960 -1.135 0.519
H17 -0.022 -3.871 -3.325

Forces:
C1 1.335 0.994 0.044
C2 0.549 -2.547 -1.627
O3 -0.970 1.208 -0.402
O4 0.977 1.406 2.721
C5 -1.203 -0.255 -2.237
C6 0.687 -0.839 0.966
C7 -0.405 -0.415 -0.920
C8 -0.979 2.778 -0.719
O9 1.754 -1.830 1.652
O10 -1.775 2.810 0.207
O11 0.195 -0.510 0.190
N12 0.785 -0.207 0.938
H13 -0.130 -0.077 0.013
H14 -1.691 0.248 0.352
H15 0.074 -0.058 0.086
H16 -0.238 0.268 -0.320
H17 1.034 -2.975 -0.942

Work:
C1 0.010
C2 0.065
O3 0.000
O4 0.068
C5 0.018
C6 0.022
C7 0.004
C8 0.044
O9 0.026
O10 0.056
O11 0.006
N12 0.016
H13 -0.001
H14 0.036
H15 0.000
H16 -0.001
H17 0.052

Sum of the work: 0.421 eV. Energy above the relaxed shape: 0.416 eV

C=C[C@@H]1CC[C@H]1CC

Positions:
C1 -0.089 -3.256 0.396
C2 -0.252 -1.971 0.909
C3 0.553 -0.810 0.549
C4 1.118 0.120 1.599
C5 0.873 1.402 0.704
C6 -0.156 0.461 0.015
C7 -0.407 0.625 -1.374
C8 -1.134 2.043 -1.768
H9 0.588 -3.449 -0.390
H10 -0.804 -4.050 0.766
H11 -1.007 -1.807 1.801
H12 1.296 -1.069 -0.191
H13 0.660 0.050 2.541
H14 2.166 -0.212 1.789
H15 0.589 2.180 1.227
H16 1.717 1.524 0.024
H17 -1.112 0.595 0.563
H18 0.467 0.524 -1.957
H19 -1.172 -0.143 -1.817
H20 -1.218 2.170 -2.827
H21 -0.533 2.856 -1.442
H22 -2.102 2.097 -1.285

Relaxed positions:
C1 -0.156 -3.201 0.430
C2 -0.264 -1.976 0.945
C3 0.536 -0.800 0.518
C4 1.215 0.083 1.592
C5 0.871 1.320 0.737
C6 -0.216 0.471 0.042
C7 -0.471 0.656 -1.436
C8 -1.107 2.004 -1.746
H9 0.558 -3.415 -0.354
H10 -0.775 -4.017 0.776
H11 -0.990 -1.795 1.733
H12 1.263 -1.092 -0.244
H13 0.636 0.070 2.517
H14 2.259 -0.117 1.824
H15 0.567 2.230 1.250
H16 1.676 1.556 0.039
H17 -1.155 0.556 0.599
H18 0.479 0.563 -1.969
H19 -1.113 -0.152 -1.796
H20 -1.261 2.141 -2.815
H21 -0.477 2.820 -1.391
H22 -2.076 2.096 -1.252

Forces:
C1 -2.417 1.978 2.257
C2 -1.083 -2.592 1.276
C3 -0.886 1.166 -0.870
C4 3.466 -0.621 -0.496
C5 1.505 -6.201 -1.625
C6 -1.376 0.663 2.217
C7 -4.020 0.944 -4.038
C8 1.130 -2.084 0.934
H9 0.617 -0.279 -0.615
H10 1.188 0.872 -0.617
H11 1.389 -0.404 -1.947
H12 0.463 -0.209 -0.113
H13 -1.169 0.326 1.073
H14 -0.393 0.814 0.105
H15 -1.462 4.148 1.995
H16 0.024 0.442 0.277
H17 0.341 -0.262 -0.045
H18 1.130 -0.047 -0.706
H19 1.450 0.882 1.017
H20 -0.258 -0.292 -0.630
H21 0.529 0.759 0.568
H22 -0.168 -0.002 -0.016

Work:
C1 0.174
C2 0.036
C3 0.027
C4 0.181
C5 0.226
C6 0.075
C7 0.268
C8 0.066
H9 -0.025
H10 0.029
H11 0.076
H12 -0.002
H13 0.004
H14 0.022
H15 0.143
H16 0.009
H17 -0.003
H18 0.010
H19 0.049
H20 0.006
H21 0.016
H22 -0.002

Sum of the work: 1.383 eV. Energy above the relaxed shape: 1.384 eV

C=C[C@@H]1CC[C@H]1O

Positions:
C1 1.981 1.772 -0.387
C2 0.893 1.280 0.128
C3 0.174 0.201 -0.278
C4 -1.428 0.239 -0.304
C5 -1.489 -1.211 0.036
C6 -0.209 -1.195 0.702
O7 0.663 -2.113 0.474
H8 2.364 1.395 -1.267
H9 2.623 2.512 0.198
H10 0.699 1.779 1.327
H11 0.545 -0.210 -1.370
H12 -1.890 0.542 -1.433
H13 -1.904 0.944 0.525
H14 -1.522 -1.864 -0.893
H15 -2.380 -1.498 0.440
H16 -0.136 -0.721 1.558
H17 1.375 -1.999 0.865

Relaxed positions:
C1 2.016 1.750 -0.340
C2 0.904 1.280 0.227
C3 0.083 0.170 -0.317
C4 -1.456 0.318 -0.413
C5 -1.578 -1.179 -0.046
C6 -0.186 -1.067 0.574
O7 0.628 -2.205 0.431
H8 2.382 1.341 -1.273
H9 2.583 2.553 0.108
H10 0.561 1.715 1.161
H11 0.480 -0.184 -1.271
H12 -1.866 0.648 -1.363
H13 -1.836 0.958 0.383
H14 -1.525 -1.803 -0.937
H15 -2.398 -1.504 0.586
H16 -0.256 -0.759 1.623
H17 1.466 -2.037 0.867

Forces:
C1 2.362 2.388 1.685
C2 0.691 3.579 6.440
C3 -4.177 -4.375 -3.305
C4 -0.932 3.059 -2.518
C5 -1.088 -0.971 -3.196
C6 1.141 3.624 -4.371
O7 -7.686 -6.206 -5.862
H8 0.794 -0.595 -1.923
H9 -1.100 -0.945 -1.118
H10 -0.031 -1.585 -3.512
H11 -0.829 0.779 2.675
H12 1.030 -0.588 3.256
H13 1.106 -1.407 -1.750
H14 0.868 0.875 0.790
H15 -2.097 -0.927 2.161
H16 -0.274 1.615 4.849
H17 10.223 1.679 5.699

Work:
C1 0.055
C2 0.323
C3 0.322
C4 0.271
C5 0.164
C6 0.525
O7 0.546
H8 0.029
H9 0.053
H10 0.344
H11 0.169
H12 0.095
H13 0.152
H14 0.008
H15 0.179
H16 0.143
H17 0.439

Sum of the work: 3.818 eV. Energy above the relaxed shape: 3.995 eV